Computed forces (meV/Å, ±9) and positions (Å), distorted molecules. Atoms in the order of the SMILES, hydrogens last

# C#C[C@@H]1C(=O)NC(=O)[C@@H]1OC

Energy above the relaxed shape: 6380 meV

18
forces, positions
C 18836 16079 -3785 -2.860 -1.625 -0.452
C -17547 -16788 3282 -1.862 -0.702 -0.584
C 14044 9606 -2944 -0.994 0.108 -0.820
C -7413 -3684 321 0.205 -0.030 -1.965
O -641 -1701 -3900 -0.032 -0.628 -2.939
N 7486 3574 2753 1.297 0.414 -1.604
C -8155 -5843 -6659 1.363 1.001 -0.246
O 7322 4586 4246 2.218 1.518 0.224
C -1831 3288 5901 0.014 0.507 0.231
O 18 -207 92 0.267 -0.552 1.090
C 2864 -1936 -2672 0.793 -0.180 2.375
H -11466 -9285 2843 -3.518 -2.155 -0.290
H -1690 2396 -868 -1.261 1.039 -1.163
H -12 459 232 2.084 0.215 -2.216
H 798 -1591 -1654 -0.440 1.389 0.947
H -1713 154 570 1.890 0.124 2.249
H -1282 2049 979 0.154 0.410 2.917
H 379 -1154 1263 0.774 -1.141 2.793

# [SiH3]C=C=CCC1CC1

Energy above the relaxed shape: 8785 meV

20
forces, positions
Si 516 5649 -398 -0.191 3.549 0.744
C 4221 -4909 -1671 -1.511 2.412 1.142
C -7977 19289 3256 -0.914 1.097 0.974
C 6097 -15164 3964 -0.678 -0.013 0.825
C -679 -6327 -7674 -0.695 -0.793 -0.303
C -2283 17345 2600 0.636 -1.590 -0.738
C -4373 -9411 9295 1.296 -2.521 -0.107
C 1857 -8795 -12752 0.853 -2.662 -1.407
H 269 -2212 1409 -0.557 4.833 -0.403
H -142 -885 -98 1.209 3.255 0.414
H -76 -842 -679 -0.033 4.532 1.948
H -858 -867 433 -2.484 2.826 1.256
H -1804 1830 -2344 -0.080 -0.667 1.808
H 1184 3235 843 -1.441 -1.840 -0.391
H -335 -960 1757 -0.862 -0.180 -1.279
H -147 767 -820 1.363 -0.795 -0.878
H 2400 1516 -1607 0.417 -3.165 0.652
H 3457 124 863 2.160 -2.777 0.326
H -2639 926 1489 1.829 -2.772 -2.162
H 1313 -310 2134 -0.013 -3.118 -2.037

# OB(O)C[C@@H](Cl)c1ccco1

Energy above the relaxed shape: 474 meV

19
forces, positions
O 9 -4 -29 3.559 0.042 0.023
B 12 1 -16 2.653 0.130 -0.980
O -7 -1 2 3.172 0.056 -2.240
C -20 19 23 1.086 0.308 -0.763
C -27 -94 27 0.495 -0.225 0.536
Cl 7 8 2 1.165 0.714 1.949
C 928 -561 141 -0.980 -0.172 0.588
C 539 -528 149 -1.916 -1.090 0.942
C -226 -3603 1223 -3.185 -0.449 0.781
C -3870 7508 -2343 -2.854 0.721 0.372
O 1132 -688 180 -1.575 0.993 0.218
H -9 4 30 3.168 0.187 0.887
H 8 2 8 2.506 0.093 -2.925
H -5 -2 -6 0.553 -0.196 -1.575
H 8 -10 -8 0.823 1.366 -0.850
H 11 20 -5 0.803 -1.251 0.725
H 61 4 -2 -1.721 -2.093 1.279
H 13 144 -49 -4.159 -0.865 0.965
H 1434 -2219 677 -3.533 1.647 0.092

# C1=C([C@@H]2CO2)[C@H](C2CCC2)CC1

Energy above the relaxed shape: 10444 meV

28
forces, positions
C 3738 -4904 4657 0.658 -1.445 1.934
C 6657 6603 -6754 -0.230 -0.839 1.347
C -14926 -1801 -540 -1.471 -0.763 1.183
C 2541 -3973 -4865 -2.569 -0.265 2.529
O -235 2733 1397 -2.247 -1.707 2.030
C -6154 -5855 -3309 0.696 0.189 0.237
C 454 17261 10778 0.084 0.113 -1.399
C 6121 -3594 -5306 0.802 1.218 -2.088
C -4649 1982 -1594 -0.348 1.606 -2.841
C 2667 -2650 -1598 -1.198 1.206 -1.571
C 8779 1378 -7412 1.892 -0.481 0.409
C -480 -3630 5760 2.118 -1.156 1.606
H 936 -985 1284 0.193 -2.209 2.515
H 2533 1090 1853 -2.162 -0.858 0.196
H -195 787 1266 -1.754 0.106 3.086
H -355 689 914 -3.373 0.102 1.917
H -454 5507 1817 0.540 1.049 0.652
H -514 -13050 -4483 0.068 -0.727 -1.636
H 152 -29 1517 1.317 2.073 -1.710
H -2119 1821 1997 1.734 0.661 -2.874
H 556 -66 716 -0.668 1.011 -3.723
H 686 -410 207 -0.548 2.655 -3.153
H -2162 -290 -307 -2.055 0.638 -1.693
H 34 196 821 -1.224 1.993 -0.857
H -938 1747 2199 2.140 -1.248 -0.530
H -2271 -2148 577 2.848 0.357 0.181
H -51 -488 -1183 2.507 -0.568 2.495
H -354 2078 -405 2.634 -2.198 1.619

# C[Si](C)(C)[C@@H]1CC[C@@H]1C1CCC1

Energy above the relaxed shape: 7750 meV

34
forces, positions
C 8806 4646 -1353 -1.662 2.078 -0.190
Si 3827 -538 2939 -0.775 1.189 1.100
C -7 -5485 1910 1.058 2.006 1.357
C 681 2189 -1647 -1.585 1.528 2.787
C -1762 921 584 -0.604 -0.720 0.977
C 351 3736 -4593 0.282 -1.411 2.138
C -1797 -2519 230 1.276 -1.466 0.986
C 1421 5927 412 0.256 -1.484 -0.132
C -7618 5187 8648 0.665 -0.784 -1.541
C 12366 15375 -1176 -0.695 -0.665 -2.537
C 511 2359 1369 0.467 -0.908 -3.536
C 8161 -2654 -3525 1.341 -1.457 -2.469
H -6764 -2804 -1940 -2.475 1.639 -0.373
H -2278 -12 2246 -0.875 2.020 -1.155
H -592 -1476 -129 -1.655 3.195 0.021
H -334 3734 1020 0.970 2.986 1.537
H -2049 1505 -2511 1.710 1.464 2.301
H 732 -282 -1083 1.679 1.902 0.510
H 808 -815 877 -1.242 1.147 3.704
H -1972 -436 99 -2.581 1.251 2.655
H -56 -938 -100 -1.583 2.651 2.895
H 158 -489 -791 -1.676 -0.942 1.171
H -1340 -3355 1033 -0.118 -2.306 2.329
H 386 1102 1832 0.549 -0.841 2.953
H 2058 3471 -138 1.944 -0.728 0.929
H 2412 -3383 97 1.831 -2.298 1.000
H -1343 -3684 -758 -0.172 -2.369 -0.304
H 226 -2248 -417 0.889 0.353 -1.334
H -383 -1713 -428 -1.072 0.391 -2.459
H -10121 -14211 2282 -1.131 -1.378 -2.432
H 215 1232 14 0.891 -0.019 -3.930
H -1151 -3175 -4037 0.369 -1.462 -4.336
H -3625 -1195 -721 2.659 -1.145 -2.396
H 71 33 -246 1.278 -2.540 -2.332

# CC(=O)Cc1cccc(CN)c1

Energy above the relaxed shape: 325 meV

25
forces, positions
C 362 272 1058 -1.811 2.391 0.081
C 36 -551 -1844 -1.729 2.006 -1.324
O -600 285 167 -2.644 2.121 -2.111
C 2277 552 2138 -0.457 1.391 -1.852
C 447 1647 -332 -0.173 0.055 -1.135
C 235 -2096 1150 -0.925 -1.029 -1.490
C 388 1109 399 -0.724 -2.257 -0.812
C -626 -179 -1703 0.219 -2.332 0.240
C 152 683 848 1.016 -1.241 0.525
C -686 -810 63 2.066 -1.322 1.609
N -574 37 -1192 2.053 -0.170 2.489
C -429 -203 -641 0.799 -0.031 -0.129
H 219 53 59 -1.013 3.089 0.317
H 5 -74 45 -1.666 1.524 0.721
H -554 101 24 -2.743 2.868 0.306
H -195 -163 -648 -0.513 1.292 -2.912
H -1274 -892 -433 0.427 2.089 -1.600
H -508 142 -630 -1.672 -0.970 -2.239
H -104 -275 -42 -1.323 -3.108 -1.073
H -33 -219 390 0.409 -3.285 0.692
H 75 362 -182 1.928 -2.289 2.138
H 1002 -97 -454 3.021 -1.358 1.146
H -218 271 678 1.170 -0.184 2.956
H 506 56 912 2.809 -0.248 3.122
H 95 -9 170 1.389 0.843 0.102

# C=C[C@@H](CCl)O/C=C/c1ccco1

Energy above the relaxed shape: 1211 meV

24
forces, positions
C -3 -8 -4 2.246 1.983 0.148
C 16 13 9 1.906 1.304 -0.944
C -18 16 -14 0.545 1.352 -1.563
C 36 -21 -19 0.531 2.107 -2.884
Cl -1 -3 4 0.848 3.836 -2.630
O 15 38 38 0.097 0.048 -1.927
C -220 -344 500 -0.370 -0.760 -0.942
C -610 -536 2260 -0.437 -0.492 0.369
C 2723 180 -16215 -1.017 -1.414 1.483
C -1426 840 10913 -1.179 -1.339 2.669
C -540 -1062 484 -1.790 -2.568 3.074
C -81 -146 115 -1.929 -3.306 1.947
O 137 1009 1864 -1.450 -2.626 0.867
H -2 0 -5 3.252 1.952 0.541
H 5 3 0 1.524 2.596 0.672
H -6 -3 4 2.633 0.694 -1.469
H 6 0 3 -0.174 1.816 -0.882
H -4 0 -1 -0.446 2.014 -3.347
H -19 11 16 1.294 1.722 -3.557
H -2 -8 -3 -0.713 -1.698 -1.350
H 85 138 -177 -0.069 0.433 0.783
H -41 -53 113 -0.914 -0.502 3.289
H -6 -11 15 -2.083 -2.860 4.066
H -44 -56 101 -2.325 -4.283 1.747

# C=CO[C@@H](/C=C\C#N)CN

Energy above the relaxed shape: 275 meV

20
forces, positions
C -2752 -896 -735 1.488 1.181 1.730
C 2167 574 266 1.985 0.785 0.561
O 200 -450 -202 1.406 0.142 -0.459
C -641 618 -2629 0.058 -0.196 -0.293
C -625 -197 853 -0.778 1.019 -0.549
C -153 1777 -1172 -1.935 1.243 0.102
C 676 911 -1125 -2.453 0.395 1.102
N -802 -1340 1577 -2.858 -0.287 1.922
C 139 298 286 -0.264 -1.246 -1.384
N 157 -597 905 0.502 -2.464 -1.288
H 673 531 822 2.108 1.681 2.408
H 1642 308 -92 0.390 1.025 1.968
H -1012 -108 211 3.062 0.955 0.324
H -138 -710 1705 -0.148 -0.598 0.648
H 47 -18 -57 -0.436 1.725 -1.291
H 515 -1051 288 -2.524 2.165 -0.135
H 186 -7 -29 -1.334 -1.471 -1.334
H -91 102 -113 -0.051 -0.792 -2.349
H 227 239 -711 0.278 -2.931 -0.395
H -417 18 -50 1.503 -2.261 -1.257